Geometry and vibrations, calculated (isolated molecules, Å, at the energy minimum)

COCC[C@@H](C=O)CC=O, C7H12O3:

22
C7H12O3
H -1.8774 2.0069 -0.0561
H -0.6813 -2.0584 1.2480
H -0.1702 -2.0656 -1.3695
H 0.6623 -1.5512 2.2879
H 1.6089 -2.1026 0.1912
H -1.6082 -0.2490 -0.6738
C 2.0412 -0.0936 0.3785
H -1.0250 0.1349 -2.3001
H -1.4129 2.4804 -1.7110
O 2.3408 0.3943 1.4406
H 1.0800 -0.9667 -1.9241
C 0.0653 -1.2820 1.4136
H -0.0204 0.8395 2.0709
C -0.6558 -0.0049 1.7723
C -1.0366 2.2474 -0.7114
C -0.7154 -0.0079 -1.2592
H -0.5032 3.1078 -0.3185
H 2.5674 0.2022 -0.5460
C 0.3155 -1.1123 -1.1574
O -1.8625 0.0939 1.7761
C 1.0068 -1.1851 0.2078
O -0.1195 1.1719 -0.7598

Vibrational wavenumbers, cm⁻¹: 66, 90, 118, 132, 150, 163, 205, 222, 251, 292, 330, 354, 445, 490, 615, 650, 740, 828, 874, 920, 953, 1001, 1019, 1049, 1084, 1139, 1147, 1168, 1192, 1218, 1231, 1258, 1284, 1307, 1344, 1372, 1390, 1420, 1424, 1435, 1464, 1484, 1488, 1502, 1517, 1542, 1764, 1778, 2940, 2997, 3002, 3009, 3011, 3037, 3046, 3050, 3073, 3092, 3109, 3145
Zero-point energy: 116.4 kcal/mol
Entropy at 298.15 K (vibrations below 60 cm^-1 counted as 60): 431.8 J/(mol K)
Rotational constants (GHz): 1.472, 1.189, 1.012

COCC[C@@H](CC=O)C(=O)OC, C8H14O4:

26
C8H14O4
O -1.5243 0.3265 -0.1733
C 0.5065 -2.1829 1.3662
H 0.5887 0.1374 -2.0757
O 1.0262 1.6401 -0.7332
H -0.2859 2.2851 -2.1961
H -2.9863 1.6463 -0.5988
C -0.6590 -0.0910 0.7592
H 2.1285 -0.2013 0.5166
H 0.9693 -1.6713 2.2141
O -0.5938 0.3696 1.8707
H -2.9058 1.1735 1.1216
H 2.1284 -1.4603 -0.7142
H 1.3975 2.8261 -2.3921
H 1.2130 -2.9544 1.0454
H -0.3039 -1.6988 -0.5658
C 1.3751 0.4287 -1.3682
O -1.8304 -2.7080 1.4071
C 0.2314 -1.1995 0.2419
H -0.5734 -3.5766 2.7081
H 0.3885 3.5192 -1.1047
C -2.3300 1.4341 0.2376
H -1.6970 2.2897 0.4616
C 1.5486 -0.6322 -0.3021
C 0.6111 2.6132 -1.6613
C -0.7277 -2.8759 1.8688
H 2.3046 0.5626 -1.9332

Vibrational wavenumbers, cm⁻¹: 46, 57, 70, 88, 104, 136, 142, 163, 175, 218, 236, 242, 284, 299, 351, 362, 452, 542, 616, 706, 736, 768, 838, 899, 918, 955, 1008, 1029, 1069, 1087, 1104, 1150, 1173, 1184, 1187, 1205, 1214, 1226, 1247, 1271, 1294, 1307, 1379, 1389, 1415, 1422, 1428, 1443, 1474, 1480, 1483, 1494, 1499, 1508, 1512, 1525, 1780, 1795, 2935, 2982, 2994, 3018, 3032, 3044, 3050, 3062, 3072, 3082, 3097, 3137, 3145, 3174
Zero-point energy: 137.3 kcal/mol
Entropy at 298.15 K (vibrations below 60 cm^-1 counted as 60): 493.1 J/(mol K)
Rotational constants (GHz): 1.455, 0.664, 0.519